Calculated vibrations (gas phase, harmonic)

**CS(=O)(=O)c1ccc(Br)nc1, C6H6BrNO2S**

Frequencies (harmonic, cm-1): 41, 60, 131, 164, 214, 215, 265, 322, 326, 410, 416, 430, 470, 541, 567, 632, 743, 759, 795, 853, 965, 976, 978, 1002, 1034, 1107, 1137, 1148, 1198, 1263, 1304, 1354, 1383, 1388, 1460, 1461, 1481, 1599, 1612, 3060, 3166, 3176, 3198, 3208, 3229
Zero-point energy: 73.3 kcal/mol
Entropy at 298.15 K (vibrations below 60 cm^-1 counted as 60): 432.3 J/(mol K)
Rotational constants (GHz): 2.594, 0.273, 0.262

**CS(=O)(=O)c1ccc(C(=O)O)cn1, C7H7NO4S**

Frequencies (harmonic, cm-1): 35, 62, 66, 127, 174, 203, 219, 241, 306, 315, 377, 409, 439, 482, 507, 528, 562, 605, 636, 682, 741, 770, 794, 822, 888, 973, 976, 981, 1018, 1042, 1122, 1127, 1151, 1201, 1220, 1283, 1313, 1350, 1380, 1397, 1407, 1454, 1465, 1502, 1613, 1637, 1808, 3065, 3170, 3189, 3211, 3211, 3228, 3775
Zero-point energy: 89.0 kcal/mol
Entropy at 298.15 K (vibrations below 60 cm^-1 counted as 60): 455.5 J/(mol K)
Rotational constants (GHz): 2.136, 0.349, 0.320

**CS(=O)(=O)c1ccc(C(=O)O)nc1, C7H7NO4S**

Frequencies (harmonic, cm-1): 34, 62, 95, 129, 164, 209, 233, 244, 314, 318, 410, 417, 438, 460, 532, 540, 565, 646, 696, 707, 729, 774, 812, 828, 891, 968, 976, 978, 1017, 1042, 1124, 1133, 1150, 1197, 1252, 1301, 1315, 1355, 1387, 1391, 1430, 1460, 1461, 1505, 1613, 1637, 1838, 3060, 3166, 3177, 3203, 3208, 3230, 3634
Zero-point energy: 89.3 kcal/mol
Entropy at 298.15 K (vibrations below 60 cm^-1 counted as 60): 450.2 J/(mol K)
Rotational constants (GHz): 2.120, 0.350, 0.322

**CS(=O)(=O)c1ccc(CN)nc1, C7H10N2O2S**

Frequencies (harmonic, cm-1): 36, 54, 83, 136, 168, 214, 229, 248, 282, 319, 342, 411, 418, 463, 482, 533, 559, 641, 656, 737, 778, 825, 854, 876, 966, 975, 977, 995, 1015, 1039, 1089, 1131, 1141, 1180, 1193, 1242, 1281, 1294, 1341, 1352, 1381, 1403, 1422, 1460, 1462, 1496, 1510, 1608, 1632, 1666, 3026, 3060, 3073, 3167, 3176, 3190, 3204, 3226, 3512, 3601
Zero-point energy: 108.4 kcal/mol
Entropy at 298.15 K (vibrations below 60 cm^-1 counted as 60): 450.5 J/(mol K)
Rotational constants (GHz): 2.371, 0.416, 0.386

**CS(=O)(=O)c1ccc(Cl)cn1, C6H6ClNO2S**

Frequencies (harmonic, cm-1): 44, 70, 143, 186, 208, 250, 276, 322, 343, 400, 421, 472, 494, 532, 578, 634, 748, 770, 802, 864, 946, 975, 980, 997, 1034, 1127, 1134, 1151, 1203, 1272, 1306, 1349, 1380, 1393, 1455, 1465, 1486, 1606, 1610, 3065, 3171, 3188, 3197, 3212, 3226
Zero-point energy: 73.6 kcal/mol
Entropy at 298.15 K (vibrations below 60 cm^-1 counted as 60): 421.0 J/(mol K)
Rotational constants (GHz): 2.590, 0.414, 0.386

**CS(=O)(=O)c1ccc(O)nc1, C6H7NO3S**

Frequencies (harmonic, cm-1): 44, 84, 159, 190, 221, 284, 313, 348, 389, 422, 459, 490, 526, 536, 578, 649, 672, 764, 790, 855, 868, 970, 976, 980, 1002, 1034, 1131, 1143, 1192, 1196, 1300, 1334, 1353, 1360, 1384, 1442, 1461, 1462, 1521, 1628, 1649, 3060, 3166, 3176, 3200, 3206, 3228, 3780
Zero-point energy: 82.9 kcal/mol
Entropy at 298.15 K (vibrations below 60 cm^-1 counted as 60): 410.7 J/(mol K)
Rotational constants (GHz): 2.586, 0.576, 0.527